Computed conformers (isolated molecules, atoms numbered as in the SMILES, hydrogens last, ±0.1 kcal/mol):

**c1nc2ccc(NC[C@H]3CCC[C@@H]4CCCC[C@@H]4OC3)cc2o1**

{"conformer": "1", "shape": "C5-C6-N7-C8 -165°; C6-N7-C8-C9 178°; N7-C8-C9-C10 68°; C12 on C13 equatorial; O19 on C18 axial", "delta_e_kcal_per_mol": 0.00}
{"conformer": "2", "shape": "C5-C6-N7-C8 -165°; C6-N7-C8-C9 175°; N7-C8-C9-C10 -61°; C12 on C13 equatorial; O19 on C18 axial", "delta_e_kcal_per_mol": 0.30}
{"conformer": "3", "shape": "C5-C6-N7-C8 -166°; C6-N7-C8-C9 177°; N7-C8-C9-C10 -61°; C12 on C13 equatorial; O19 on C18 axial", "delta_e_kcal_per_mol": 0.99}
{"conformer": "4", "shape": "C5-C6-N7-C8 -20°; C6-N7-C8-C9 -167°; N7-C8-C9-C10 72°; C12 on C13 equatorial; O19 on C18 axial", "delta_e_kcal_per_mol": 1.15}
{"conformer": "5", "shape": "C5-C6-N7-C8 162°; C6-N7-C8-C9 -169°; N7-C8-C9-C10 73°; C12 on C13 equatorial; O19 on C18 axial", "delta_e_kcal_per_mol": 1.25}

**c1nc2ccc(SCC3CCCCC3)nc2s1**

{"conformer": "1", "shape": "C5-C6-S7-C8 -173°; C6-S7-C8-C9 96°; S7-C8-C9-C10 173°; C8 on C9 equatorial", "delta_e_kcal_per_mol": 0.00}
{"conformer": "2", "shape": "C5-C6-S7-C8 -179°; C6-S7-C8-C9 180°; S7-C8-C9-C10 65°; C8 on C9 equatorial", "delta_e_kcal_per_mol": 0.61}
{"conformer": "3", "shape": "C5-C6-S7-C8 176°; C6-S7-C8-C9 -77°; S7-C8-C9-C10 170°; C8 on C9 axial", "delta_e_kcal_per_mol": 1.02}
{"conformer": "4", "shape": "C5-C6-S7-C8 178°; C6-S7-C8-C9 -180°; S7-C8-C9-C10 -64°; C8 on C9 equatorial", "delta_e_kcal_per_mol": 1.18}
{"conformer": "5", "shape": "C5-C6-S7-C8 178°; C6-S7-C8-C9 -180°; S7-C8-C9-C10 172°; C8 on C9 axial", "delta_e_kcal_per_mol": 2.01}

**c1nc2nnc(O[C@H]3CCC[C@@H]4CCCS[C@H]4C3)nc2o1**

{"conformer": "1", "shape": "N5-C6-O7-C8 -2°; C6-O7-C8-C9 154°; C11 on C12 equatorial; C18 on C17 equatorial", "delta_e_kcal_per_mol": 0.00}
{"conformer": "2", "shape": "N5-C6-O7-C8 0°; C6-O7-C8-C9 78°; C11 on C12 equatorial; C18 on C17 equatorial", "delta_e_kcal_per_mol": 0.12}
{"conformer": "3", "shape": "N5-C6-O7-C8 -178°; C6-O7-C8-C9 82°; C11 on C12 equatorial; C18 on C17 equatorial", "delta_e_kcal_per_mol": 1.25}
{"conformer": "4", "shape": "N5-C6-O7-C8 178°; C6-O7-C8-C9 159°; C11 on C12 equatorial; C18 on C17 equatorial", "delta_e_kcal_per_mol": 1.60}
{"conformer": "5", "shape": "N5-C6-O7-C8 -6°; C6-O7-C8-C9 162°", "delta_e_kcal_per_mol": 2.24}

**c1nc2nnc(O[C@H]3CCC[C@@H]4CCCS[C@@H]4C3)nc2o1**

{"conformer": "1", "shape": "N5-C6-O7-C8 -3°; C6-O7-C8-C9 157°; C11 on C12 equatorial; C18 on C17 axial", "delta_e_kcal_per_mol": 0.00}
{"conformer": "2", "shape": "N5-C6-O7-C8 2°; C6-O7-C8-C9 77°; C11 on C12 equatorial; C18 on C17 axial", "delta_e_kcal_per_mol": 0.44}
{"conformer": "3", "shape": "N5-C6-O7-C8 -174°; C6-O7-C8-C9 72°; C11 on C12 equatorial; C18 on C17 axial", "delta_e_kcal_per_mol": 1.35}
{"conformer": "4", "shape": "N5-C6-O7-C8 -2°; C6-O7-C8-C9 82°", "delta_e_kcal_per_mol": 3.52}
{"conformer": "5", "shape": "N5-C6-O7-C8 0°; C6-O7-C8-C9 154°", "delta_e_kcal_per_mol": 4.01}